Isomers, computed (isolated molecules, 298.15 K)

C6H9BO4 (±0.9 kJ/mol):

isomer                      relative enthalpy (kJ/mol)
O=C(/C=C/B(O)O)C[C@@H]1CO1  11
O=C(/C=C\B(O)O)C[C@@H]1CO1  0

C7H8FN (±1.7 kJ/mol):

isomer         relative enthalpy (kJ/mol)
CCc1cncc(F)c1  38
CCc1ccncc1F    34
CCc1cnccc1F    29
CCc1ccc(F)nc1  11
CCc1cccc(F)n1  1
Cc1cccc(N)c1F  0

C12H16FNO2Si (±1.1 kJ/mol):

isomer                              relative enthalpy (kJ/mol)
C[Si](C)(C)/C=N/OC(=O)Cc1ccc(F)cc1  1
C[Si](C)(C)/C=N\OC(=O)Cc1ccc(F)cc1  0

C6H13NSi (±0.8 kJ/mol):

isomer                relative enthalpy (kJ/mol)
CC(C)/C=C\C=N/[SiH3]  19
CC(C)/C=C\C=N\[SiH3]  16
CC(C)/C=C/C=N/[SiH3]  0

C12H16 (±2 kJ/mol):

isomer                          relative enthalpy (kJ/mol)
CC#C[C@H]1C=C[C@@H](C(C)C)C=C1  211
C=C[C@H]1C=C[C@@H](C2CCC2)C=C1  199
C[C@@H](CC1CC1)c1ccccc1         52
C=CCc1cccc(C(C)C)c1             20
Cc1ccc(/C=C/C(C)C)cc1           0

C5H8BrNO (±1.5 kJ/mol):

isomer                relative enthalpy (kJ/mol)
C=C(N)CO/C=C\Br       122
C#CCC[C@@](N)(O)Br    106
C=C[C@@H](Br)N/C=C\O  101
C/N=C(\Br)CC(C)=O     12
CC[C@@](O)(C#N)CBr    0